Calculated bonds broken and formed (isolated molecules, 298.15 K, bond dissociation enthalpies in kJ/mol, ±2 kJ/mol)

CC(=O)CCC=C[N+](=O)[O-] + O -> O=[N+]([O-])C=CO + CCC(C)=O; broken C-C in CC(=O)CCC=C[N+](=O)[O-] 439, O-H in O 496; formed C-O in O=[N+]([O-])C=CO 497, C-H in CCC(C)=O 425; ΔH 935 - 922 = 13 kJ/mol

CC(=O)CC=[O+][O-] + C -> CC + O=CCC=[O+][O-]; broken C-C in CC(=O)CC=[O+][O-] 364, C-H in C 438; formed C-C in CC 377, C-H in O=CCC=[O+][O-] 379; ΔH 802 - 756 = 46 kJ/mol